**Proton affinities of C=CCN(C)C, calculated (gas phase, 298.15 K, machine-learned potential, ±0.4 kcal/mol)**

ion formed: atom | proton affinity (kcal/mol)
C=CC[NH+](C)C: N | 228.5